**Reaction thermochemistry, calculated (isolated molecules, 298.15 K, machine-learned potential, ±0.04 eV)**

| reaction | heat of reaction (eV) |
| --- | --- |
| CC(=O)CC(=O)c1cccc(CN)c1 + C -> CC(=O)c1cccc(CN)c1 + CC(C)=O | 0.063 |
| CC(=O)CC(=O)c1cccc(CN)c1 + ClCl -> CC(=O)C(Cl)C(=O)c1cccc(CN)c1 + Cl | -1.063 |
| CC(=O)CC(=O)c1cccc(CN)c1 + NO -> CC(=O)CC(=NO)c1cccc(CN)c1 + O | -0.460 |
| CC(=O)CC(=O)c1cccc(CN)c1 + O -> CC(O)(O)CC(=O)c1cccc(CN)c1 | -0.323 |
| CC(=O)CC(=O)c1cccc(CN)c1 + [H][H] -> CC(=O)CC(O)c1cccc(CN)c1 | -0.641 |
| CC(=O)CC(=O)c1cccc(CN)c1 + C -> CCC(C)=O + NCc1cccc(C=O)c1 | 0.314 |
| CC(=O)CC(=O)c1cccc(CN)c1 + CO -> COC(C)(O)CC(=O)c1cccc(CN)c1 | -0.468 |
| CC(=O)CC(=O)c1cccc(CN)c1 + CN -> CN=C(C)CC(=O)c1cccc(CN)c1 + O | -0.048 |